## Conformers of C=C(C)/C(O)=C\C(=O)CCO (computed, gas phase, atoms numbered as in the SMILES, hydrogens last, machine-learned potential, ±0.1 kcal/mol)

| conformer | shape | ΔE (kcal/mol) |
| --- | --- | --- |
| 1 | C1-C2-C4-O5 66°; C2-C4-O5-H17 -2°; C4-C6-C7-O8 -1°; C6-C7-C9-C10 177°; C7-C9-C10-O11 62°; hydrogen bond O11-H···O8 2.11 Å | 0.00 |
| 2 | C1-C2-C4-O5 -64°; C2-C4-O5-H17 1°; C4-C6-C7-O8 -2°; C6-C7-C9-C10 176°; C7-C9-C10-O11 63°; hydrogen bond O11-H···O8 2.11 Å | 0.00 |
| 3 | C1-C2-C4-O5 111°; C2-C4-O5-H17 176°; C4-C6-C7-O8 180°; C6-C7-C9-C10 -171°; C7-C9-C10-O11 61°; hydrogen bond O11-H···O8 2.17 Å | 1.98 |
| 4 | C1-C2-C4-O5 131°; C2-C4-O5-H17 178°; C4-C6-C7-O8 141°; C6-C7-C9-C10 151°; C7-C9-C10-O11 66°; hydrogen bond O11-H···O8 2.01 Å | 2.23 |
| 5 | C1-C2-C4-O5 128°; C2-C4-O5-H17 178°; C4-C6-C7-O8 145°; C6-C7-C9-C10 173°; C7-C9-C10-O11 -60°; hydrogen bond O11-H···O8 2.24 Å | 2.70 |